Reaction energies (computed, gas phase, 298.15 K, from a machine-learned potential, ±0.8 kcal/mol)

reaction,type,heat of reaction (kcal/mol)
Clc1cccc(-c2ccccc2)c1 + O[N+](=O)[O-] -> O=[N+]([O-])c1ccc(-c2ccccc2)cc1Cl + O,nitration of the aromatic ring with nitric acid,-23.5
Clc1cccc(-c2ccccc2)c1 + ClCl -> Clc1cc(Cl)cc(-c2ccccc2)c1 + Cl,chlorination of the aromatic ring,-28.8
Clc1cccc(-c2ccccc2)c1 + O[N+](=O)[O-] -> O=[N+]([O-])c1ccccc1-c1cccc(Cl)c1 + O,nitration of the aromatic ring with nitric acid,-25.8
Clc1cccc(-c2ccccc2)c1 + ClCl -> Clc1ccc(Cl)c(-c2ccccc2)c1 + Cl,chlorination of the aromatic ring,-27.0